Distorted molecules, calculated positions (bohr), displacements from the relaxed shape (bohr), forces (hartree/bohr, ±0.00018) and work on the way back, half of force times distance (hartree). Atoms in the order of the SMILES, hydrogens last

## O/C=C/C=C\C=C\OC(F)(F)F

{"atoms": ["O", "C", "C", "C", "C", "C", "C", "O", "C", "F", "F", "F", "H", "H", "H", "H", "H", "H", "H"],
 "positions": [[-2.282, 8.39, 0.923], [-0.8, 7.09, 1.821], [-0.69, 4.222, 1.06], [1.852, 2.606, 1.592], [1.848, 0.234, 1.045], [0.137, -1.028, -0.38], [0.535, -3.649, -1.03], [-1.407, -5.311, -2.075], [-0.807, -7.476, -2.3], [-2.728, -8.176, -3.676], [-0.353, -8.723, -0.433], [0.963, -7.779, -3.964], [-2.161, 10.12, 1.595], [0.85, 7.555, 2.611], [-1.936, 3.568, 0.067], [3.456, 3.696, 2.728], [3.306, -0.272, 1.215], [-1.642, -0.218, -1.006], [2.62, -4.793, -0.504]],
 "displacements": [[0.261, 0.05, -0.245], [-0.277, 0.257, 0.144], [-0.2, -0.174, 0.059], [0.191, -0.2, 0.04], [-0.059, -0.099, 0.072], [0.101, 0.158, -0.064], [0.111, -0.025, -0.213], [0.029, -0.313, -0.022], [0.078, -0.038, 0.198], [0.097, 0.292, -0.008], [0.098, 0.001, -0.063], [-0.203, -0.071, -0.023], [0.057, 0.113, -0.198], [-0.201, -0.148, -0.045], [0.185, -0.07, 0.036], [0.237, -0.012, 0.2], [-0.335, 0.34, -0.299], [0.095, 0.135, -0.106], [0.501, -0.142, -0.179]],
 "forces": [[-0.1973, 0.2126, -0.0912], [0.1587, -0.3431, 0.0279], [0.1949, 0.1553, 0.154], [-0.0706, 0.1488, 0.04], [-0.2708, 0.1134, -0.0435], [-0.0506, -0.1234, -0.0553], [0.0358, 0.0152, 0.0334], [0.0111, 0.2728, 0.0819], [-0.0103, -0.0688, -0.1361], [-0.0793, -0.0833, -0.017], [0.0191, -0.0759, 0.1076], [0.0886, -0.0135, -0.0293], [-0.009, -0.0141, -0.0124], [0.0586, 0.034, 0.0408], [-0.1398, -0.0732, -0.1087], [-0.0354, -0.0309, -0.0297], [0.3635, -0.1617, 0.0492], [0.0023, -0.0018, 0.0046], [-0.0695, 0.0375, -0.0164]],
 "work": [[0.0093], [0.0641], [0.0285], [0.0208], [-0.0008], [0.0105], [0.0018], [0.0434], [0.0126], [0.0159], [0.0025], [0.0082], [-0.0002], [0.0093], [0.0123], [0.007], [0.0957], [0.0003], [0.0186]]}

Sum of the work: 0.3597 hartree. Energy above the relaxed shape: 0.3464 hartree

## O=[N+]([O-])c1ccc(C2=CCC[C@@H]2Cl)cc1

{"atoms": ["O", "N", "O", "C", "C", "C", "C", "C", "C", "C", "C", "C", "Cl", "C", "C", "H", "H", "H", "H", "H", "H", "H", "H", "H", "H"],
 "positions": [[-0.078, -10.088, -1.873], [-1.25, -8.064, -2.829], [-2.529, -8.457, -4.577], [-0.631, -5.69, -1.825], [-2.03, -3.618, -3.083], [-1.532, -0.944, -1.948], [-0.093, -0.495, -0.042], [0.21, 1.955, 1.134], [1.534, 2.562, 2.923], [1.478, 5.352, 3.286], [0.738, 6.5, 0.791], [-0.654, 4.204, -0.593], [-3.979, 4.696, 0.093], [0.908, -2.593, 1.19], [0.882, -5.237, 0.043], [-3.379, -3.928, -4.429], [-2.508, 0.32, -2.921], [2.322, 1.283, 4.419], [-0.127, 5.796, 4.878], [3.24, 6.281, 4.377], [-0.014, 8.1, 0.478], [2.501, 6.787, -0.501], [-0.251, 4.011, -2.419], [2.709, -2.229, 2.546], [1.732, -6.853, 0.973]],
 "displacements": [[-0.167, -0.276, -0.138], [-0.21, 0.044, -0.016], [-0.081, -0.058, 0.043], [0.044, -0.161, 0.043], [-0.068, -0.054, -0.067], [0.08, 0.184, 0.155], [-0.1, 0.16, 0.026], [-0.158, 0.03, 0.254], [0.058, -0.068, -0.13], [0.038, -0.088, -0.138], [-0.05, 0.086, 0.018], [-0.043, -0.021, -0.117], [0.011, 0.192, 0.05], [-0.381, 0.104, 0.16], [-0.073, -0.101, -0.106], [-0.165, 0.021, 0.147], [0.14, -0.087, 0.041], [0.092, -0.06, -0.03], [-0.116, -0.159, 0.075], [0.008, 0.104, 0.258], [0.294, -0.049, -0.278], [-0.031, 0.059, -0.217], [0.148, -0.154, 0.098], [0.13, 0.141, -0.032], [-0.197, -0.133, -0.011]],
 "forces": [[-0.02, 0.0675, -0.0002], [0.0906, -0.1257, 0.0584], [-0.0585, 0.0244, -0.0601], [-0.1025, 0.0694, -0.101], [0.0826, 0.0471, 0.1059], [-0.0559, -0.1458, -0.1044], [0.04, -0.0209, 0.0981], [-0.0778, -0.0254, -0.1846], [0.0864, 0.0446, 0.1537], [0.0008, 0.055, 0.0899], [0.0972, -0.1387, -0.0505], [-0.0058, 0.0262, 0.1382], [-0.0011, -0.0049, -0.0129], [0.0902, -0.0665, -0.0026], [0.0401, 0.0645, 0.1069], [-0.0288, -0.0055, -0.0341], [-0.0402, 0.062, -0.0361], [-0.0065, 0.0152, -0.0198], [0.0319, -0.011, -0.0375], [-0.0339, -0.0234, -0.0338], [-0.0718, 0.1161, 0.0003], [-0.0159, -0.0116, 0.0256], [0.0062, -0.0074, -0.0756], [-0.0538, -0.013, -0.0254], [0.0065, 0.0078, 0.0017]],
 "work": [[0.0076], [0.0127], [-0.0004], [0.01], [0.0076], [0.0237], [0.0024], [0.0177], [0.009], [0.0086], [0.0088], [0.0082], [0.0008], [0.0208], [0.0104], [0.0002], [0.0063], [0.0005], [0.0024], [0.0057], [0.0134], [0.0029], [0.0027], [0.004], [0.0012]]}

Sum of the work: 0.1873 hartree. Energy above the relaxed shape: 0.1927 hartree

## CS(=O)(=O)/C=C\CN

{"atoms": ["C", "S", "O", "O", "C", "C", "C", "N", "H", "H", "H", "H", "H", "H", "H", "H", "H"],
 "positions": [[3.624, -2.383, -0.887], [1.539, -2.104, 1.542], [2.59, -2.967, 3.811], [-0.818, -3.127, 0.734], [1.094, 1.182, 1.933], [-0.446, 2.715, 0.587], [-2.172, 1.859, -1.537], [-4.69, 1.3, -0.405], [2.897, -1.639, -2.763], [5.361, -1.423, -0.365], [3.959, -4.443, -1.155], [2.226, 1.972, 3.481], [-0.656, 4.633, 1.223], [-2.3, 3.382, -2.84], [-1.416, 0.237, -2.497], [-4.672, -0.336, 0.532], [-6.032, 1.08, -1.761]],
 "displacements": [[-0.035, 0.018, 0.016], [0.087, -0.039, -0.037], [-0.022, 0.017, -0.035], [0.083, -0.01, 0.002], [-0.019, -0.04, -0.02], [0.039, 0.06, -0.043], [0.03, 0.036, -0.065], [0.012, -0.053, -0.006], [0.027, -0.035, -0.141], [-0.043, 0.037, 0.009], [-0.008, -0.021, -0.041], [-0.019, 0.008, -0.002], [-0.017, 0.011, 0.045], [0.059, 0.007, -0.023], [-0.003, 0.04, -0.032], [-0.032, -0.035, -0.031], [-0.046, -0.066, 0.036]],
 "forces": [[0.0194, -0.012, -0.0465], [-0.0478, 0.0328, -0.0087], [0.0263, -0.0158, 0.0316], [-0.0115, -0.0094, -0.0083], [0.0054, 0.0216, -0.0015], [0.0005, -0.0306, 0.0034], [-0.0094, -0.0104, 0.0296], [0.0015, 0.0189, -0.0152], [0.0043, -0.0056, 0.0285], [0.0026, -0.0014, -0.0016], [0.0, 0.0136, 0.0048], [-0.0053, -0.0057, -0.0058], [0.001, 0.0055, 0.0001], [-0.0075, 0.0124, -0.0119], [0.0067, -0.0072, -0.0048], [0.0087, -0.0106, 0.0068], [0.0052, 0.0039, -0.0004]],
 "work": [[0.0008], [0.0026], [0.001], [0.0004], [0.0005], [0.001], [0.0013], [0.0004], [0.0019], [0.0001], [0.0002], [0.0], [0.0], [0.0], [0.0001], [0.0001], [0.0003]]}

Sum of the work: 0.0105 hartree. Energy above the relaxed shape: 0.0104 hartree

## C#C/C=C/C=C\C=C\C(C)(C)C

{"atoms": ["C", "C", "C", "C", "C", "C", "C", "C", "C", "C", "C", "C", "H", "H", "H", "H", "H", "H", "H", "H", "H", "H", "H", "H", "H", "H", "H", "H"],
 "positions": [[0.616, -6.543, 9.5], [1.509, -4.645, 8.598], [2.589, -2.408, 7.581], [1.998, -1.488, 5.279], [3.115, 0.791, 4.277], [2.586, 1.841, 2.01], [0.905, 1.064, 0.118], [0.369, 2.075, -2.04], [-1.431, 1.279, -4.089], [0.076, 0.913, -6.534], [-2.819, -1.161, -3.45], [-3.358, 3.405, -4.483], [-0.174, -8.217, 10.276], [3.952, -1.421, 8.747], [0.629, -2.506, 4.149], [4.49, 1.721, 5.476], [3.567, 3.567, 1.506], [-0.204, -0.837, 0.586], [1.406, 3.81, -2.425], [-1.19, 0.425, -8.086], [1.079, 2.64, -7.044], [1.462, -0.596, -6.322], [-4.093, -1.66, -4.992], [-3.947, -0.957, -1.737], [-1.504, -2.726, -3.182], [-2.413, 5.174, -4.955], [-4.475, 3.704, -2.78], [-4.637, 2.928, -6.027]],
 "displacements": [[0.0, 0.0, 0.0], [0.0, 0.0, 0.0], [0.0, 0.0, 0.0], [0.0, 0.0, 0.0], [0.0, 0.0, 0.0], [0.0, 0.0, 0.0], [0.101, 0.173, -0.043], [0.0, 0.0, 0.0], [0.0, 0.0, 0.0], [0.0, 0.0, 0.0], [0.0, 0.0, 0.0], [0.0, 0.0, 0.0], [0.0, 0.0, 0.0], [0.0, 0.0, 0.0], [0.0, 0.0, 0.0], [0.0, 0.0, 0.0], [0.0, 0.0, 0.0], [0.0, 0.0, 0.0], [0.0, 0.0, 0.0], [0.0, 0.0, 0.0], [0.0, 0.0, 0.0], [0.0, 0.0, 0.0], [0.0, 0.0, 0.0], [0.0, 0.0, 0.0], [0.0, 0.0, 0.0], [0.0, 0.0, 0.0], [0.0, 0.0, 0.0], [0.0, 0.0, 0.0]],
 "forces": [[-0.0004, -0.0009, 0.0003], [0.0002, 0.0004, -0.0002], [0.0005, 0.0001, 0.0005], [-0.0008, -0.0002, -0.0009], [-0.0029, -0.0033, -0.001], [0.0242, 0.0254, 0.0102], [-0.051, -0.1054, 0.0436], [0.0027, 0.0391, -0.0436], [-0.0008, -0.0025, 0.002], [0.0007, 0.0004, 0.0005], [0.0, -0.0007, 0.0], [0.0009, -0.0001, 0.0002], [0.0002, 0.0005, -0.0001], [0.0, 0.0, 0.0], [0.0003, 0.0004, 0.0], [-0.0002, 0.0003, -0.0008], [0.0047, 0.0027, 0.0045], [0.0236, 0.04, -0.0093], [-0.0013, 0.0034, -0.0064], [-0.0002, 0.0, 0.0], [0.0, -0.0001, 0.0], [-0.0002, 0.0, 0.0], [0.0002, 0.0002, 0.0002], [0.0002, -0.0001, 0.0], [-0.0003, 0.0004, 0.0001], [0.0, 0.0001, 0.0001], [-0.0002, 0.0001, 0.0002], [-0.0001, -0.0001, -0.0001]],
 "work": [[0.0], [0.0], [0.0], [0.0], [0.0], [0.0], [0.0126], [0.0], [0.0], [0.0], [0.0], [0.0], [0.0], [0.0], [0.0], [0.0], [0.0], [0.0], [0.0], [0.0], [0.0], [0.0], [0.0], [0.0], [0.0], [0.0], [0.0], [0.0]]}

Sum of the work: 0.0126 hartree. Energy above the relaxed shape: 0.0133 hartree

## C=C(/C=C\NC(C)=O)C(F)F

{"atoms": ["C", "C", "C", "C", "N", "C", "C", "O", "C", "F", "F", "H", "H", "H", "H", "H", "H", "H", "H", "H"],
 "positions": [[3.592, -1.157, 5.192], [2.457, -0.876, 3.447], [2.834, -1.17, 0.226], [1.803, -0.433, -1.835], [-0.592, 0.251, -2.309], [-1.516, 0.541, -4.465], [-4.413, 1.299, -4.604], [0.022, 0.07, -6.357], [-0.448, 0.507, 3.803], [-2.283, -0.891, 2.912], [-0.258, 2.97, 3.076], [5.281, -1.869, 4.523], [3.309, -0.781, 7.278], [5.061, -1.645, 0.039], [2.644, -0.823, -3.446], [-1.839, 0.266, -0.568], [-5.327, 2.183, -2.776], [-5.338, -0.965, -4.644], [-4.909, 2.389, -6.446], [-0.554, 0.8, 6.179]],
 "displacements": [[-0.088, 0.091, 0.008], [0.268, -0.267, 0.213], [-0.161, -0.153, -0.403], [-0.002, 0.257, -0.24], [0.049, 0.155, -0.256], [0.009, 0.107, 0.012], [-0.127, 0.192, 0.037], [0.216, -0.093, -0.033], [-0.172, -0.085, -0.099], [-0.006, -0.075, -0.128], [0.27, 0.07, 0.282], [-0.221, 0.246, -0.352], [0.206, 0.137, 0.163], [0.15, 0.066, -0.426], [-0.171, 0.254, -0.12], [0.01, -0.082, 0.044], [-0.355, 0.143, 0.167], [0.027, -0.342, 0.278], [-0.334, 0.073, -0.173], [-0.04, -0.023, 0.249]],
 "forces": [[0.2395, -0.0594, 0.3569], [-0.369, 0.1128, -0.4283], [0.1264, -0.0235, 0.1397], [-0.0427, 0.0014, 0.0143], [-0.0531, 0.0054, 0.1895], [0.0002, 0.0085, -0.1608], [-0.0176, -0.0534, -0.0027], [-0.0749, 0.0255, 0.0458], [0.1033, -0.0002, 0.1204], [-0.0243, 0.0076, -0.02], [-0.0212, -0.0118, -0.0261], [0.0564, -0.0218, 0.015], [-0.0011, -0.0048, -0.0332], [-0.0559, 0.0057, -0.0011], [0.0513, -0.0111, -0.0737], [0.0366, 0.0052, -0.0654], [0.027, -0.0137, -0.0382], [0.0193, 0.0692, -0.0056], [0.0098, -0.024, 0.0368], [-0.0101, -0.0177, -0.0633]],
 "work": [[0.0118], [0.1101], [0.0365], [0.0015], [0.0251], [0.0005], [0.0041], [0.01], [0.0148], [-0.0011], [0.007], [0.0116], [0.0031], [0.0038], [0.0014], [0.0015], [0.009], [0.0124], [0.0057], [0.0075]]}

Sum of the work: 0.2762 hartree. Energy above the relaxed shape: 0.2763 hartree